## Acidities (computed, isolated molecules, 298.15 K, ±0.5 kcal/mol)

### C#CCCC(O)C(O)C=C

ion formed	atom	deprotonation enthalpy (kcal/mol)
C#CCCC([O-])C(O)C=C	O	353.6
C#CCCC(O)C([O-])C=C	O	355.1
[C-]#CCCC(O)C(O)C=C	C	366.3

### C#Cc1c[nH]c2cc(-c3ccccc3)ccc12

ion formed	atom	deprotonation enthalpy (kcal/mol)
C#Cc1c[n-]c2cc(-c3ccccc3)ccc12	N	337.7
[C-]#Cc1c[nH]c2cc(-c3ccccc3)ccc12	C	373.0

### C#Cc1nccc(F)n1

ion formed	atom	deprotonation enthalpy (kcal/mol)
[C-]#Cc1nccc(F)n1	C	362.4

### CCNC(=O)COC(C)=O

ion formed	atom	deprotonation enthalpy (kcal/mol)
CC[N-]C(=O)COC(C)=O	N	353.8
[CH2-]C(=O)OCC(=O)NCC	C	358.0
CCNC(=O)[CH-]OC(C)=O	C	371.1

### N#CCNc1cccc(O)c1

ion formed	atom	deprotonation enthalpy (kcal/mol)
N#CCNc1cccc([O-])c1	O	342.9
N#CC[N-]c1cccc(O)c1	N	349.3
N#C[CH-]Nc1cccc(O)c1	C	360.3

### O=C(OC[SiH3])OCCCO

ion formed	atom	deprotonation enthalpy (kcal/mol)
O=C(OC[SiH3])OCCC[O-]	O	371.8

### C#CNNc1nc[nH]n1

ion formed	atom	deprotonation enthalpy (kcal/mol)
C#CNNc1nc[n-]n1	N	336.5
C#C[N-]Nc1nc[nH]n1	N	354.0
C#CN[N-]c1nc[nH]n1	N	356.2
[C-]#CNNc1nc[nH]n1	C	377.7

### OCCc1cc(C2CC2)on1

ion formed	atom	deprotonation enthalpy (kcal/mol)
[O-]CCc1cc(C2CC2)on1	O	368.3